Tautomers (calculated, isolated molecules, 298.15 K, ±0.4 to 0.9 kcal/mol)

tautomer A: tautomer B | ΔH (A to B) (kcal/mol) | ΔG (A to B) (kcal/mol)
OC(=CCl)CCc1ccccc1: O=C(CCl)CCc1ccccc1 | -5.9 | -6.4
OC(=CCc1ccccc1)CCl: O=C(CCl)CCc1ccccc1 | -8.6 | -8.7
CCc1cc(P(C)C)ccc1C(O)=Nc1ccc(F)nn1: CCc1cc(P(C)C)ccc1C(=O)Nc1ccc(F)nn1 | -6.5 | -7.2
CCc1cc(P(C)C)ccc1C(=O)N=c1ccc(F)n[nH]1: CCc1cc(P(C)C)ccc1C(=O)Nc1ccc(F)nn1 | -5.3 | -6.1
CCOC(O)=NCSC: CCOC(=O)NCSC | -18.3 | -18.5
COc1cc(N=C(C)O)nc(C(F)F)c1C: COc1cc(NC(C)=O)nc(C(F)F)c1C | -7.1 | -7.9
C=C(O)Nc1cc(OC)c(C)c(C(F)F)n1: COc1cc(NC(C)=O)nc(C(F)F)c1C | -23.2 | -24.0
COc1cc(=NC(C)=O)[nH]c(C(F)F)c1C: COc1cc(NC(C)=O)nc(C(F)F)c1C | -11.0 | -11.5
C=C(O)N=c1cc(OC)c(C)c(C(F)F)[nH]1: COc1cc(NC(C)=O)nc(C(F)F)c1C | -36.6 | -37.3
C=C(O)c1ncc(C(F)(F)F)cn1: CC(=O)c1ncc(C(F)(F)F)cn1 | -3.2 | -4.1
CC(C)(C)C(CCO)=C(O)NCF: CC(C)(C)C(CCO)C(=O)NCF | -28.8 | -29.4
CC(C)(C)C(CCO)C(O)=NCF: CC(C)(C)C(CCO)C(=O)NCF | -14.9 | -14.9
CCN=C(O)c1cccc(-c2ccccc2)c1: CCNC(=O)c1cccc(-c2ccccc2)c1 | -13.7 | -13.7
CCCOC(O)=CN=[N+]=[N-]: CCCOC(=O)CN=[N+]=[N-] | -22.0 | -21.9